**Conformers, computed (gas phase, atoms numbered as in the SMILES, hydrogens last, machine-learned potential, ±0.4 kJ/mol)**

**CC#CCC(=S)OC(C)=O**

| conformer | shape | ΔE (kJ/mol) |
| --- | --- | --- |
| 1 | C3-C4-C5-S6 139°; C4-C5-O7-C8 -43°; C5-O7-C8-C9 162° | 0.00 |
| 2 | C3-C4-C5-S6 -138°; C4-C5-O7-C8 44°; C5-O7-C8-C9 -163° | 0.01 |
| 3 | C3-C4-C5-S6 -139°; C4-C5-O7-C8 43°; C5-O7-C8-C9 -163° | 0.08 |
| 4 | C3-C4-C5-S6 139°; C4-C5-O7-C8 -43°; C5-O7-C8-C9 163° | 0.14 |

**CC#CCC(=S)OC(F)(F)F**

| conformer | shape | ΔE (kJ/mol) |
| --- | --- | --- |
| 1 | C3-C4-C5-S6 -108°; C4-C5-O7-C8 -178°; C5-O7-C8-F9 -62° | 0.00 |
| 2 | C3-C4-C5-S6 100°; C4-C5-O7-C8 -31°; C5-O7-C8-F9 -50° | 17.69 |

**CC#CCC(=S)Oc1ccccc1**

| conformer | shape | ΔE (kJ/mol) |
| --- | --- | --- |
| 1 | C3-C4-C5-S6 -112°; C4-C5-O7-C8 -176°; C5-O7-C8-C9 -92° | 0.00 |
| 2 | C3-C4-C5-S6 -112°; C4-C5-O7-C8 -176°; C5-O7-C8-C9 -92° | 0.06 |
| 3 | C3-C4-C5-S6 110°; C4-C5-O7-C8 -18°; C5-O7-C8-C9 -75° | 18.76 |
| 4 | C3-C4-C5-S6 -110°; C4-C5-O7-C8 17°; C5-O7-C8-C9 74° | 18.85 |
| 5 | C3-C4-C5-S6 0°; C4-C5-O7-C8 2°; C5-O7-C8-C9 -93° | 21.99 |

**CC#CCC(=S)S(C)(=O)=O**

| conformer | shape | ΔE (kJ/mol) |
| --- | --- | --- |
| 1 | C3-C4-C5-S6 -87°; C4-C5-S7-C8 -177° | 0.00 |
| 2 | C3-C4-C5-S6 -118°; C4-C5-S7-C8 157° | 0.70 |
| 3 | C3-C4-C5-S6 107°; C4-C5-S7-C8 99° | 3.29 |
| 4 | C3-C4-C5-S6 -106°; C4-C5-S7-C8 -101° | 3.30 |
| 5 | C3-C4-C5-S6 106°; C4-C5-S7-C8 102° | 3.30 |

**CC#CCC(O)=S**

| conformer | shape | ΔE (kJ/mol) |
| --- | --- | --- |
| 1 | C3-C4-C5-O6 -61°; C4-C5-O6-H13 180° | 0.00 |
| 2 | C3-C4-C5-O6 63°; C4-C5-O6-H13 -180° | 0.03 |
| 3 | C3-C4-C5-O6 2°; C4-C5-O6-H13 0° | 6.40 |

**CC(=O)C(=S)CC(=O)O**

| conformer | shape | ΔE (kJ/mol) |
| --- | --- | --- |
| 1 | C1-C2-C4-S5 -37°; C2-C4-C6-C7 -64°; C4-C6-C7-O8 0°; C6-C7-O9-H15 180° | 0.00 |
| 2 | C1-C2-C4-S5 -23°; C2-C4-C6-C7 -65°; C4-C6-C7-O8 173°; C6-C7-O9-H15 -180° | 6.22 |